Computed positions (Å), a relaxed molecule. Atoms in no particular order

{"atoms": ["O", "C", "O", "H", "C", "H", "H", "C", "H", "C", "H", "C", "C", "H", "N", "H", "H", "C", "H", "H", "C", "H", "H", "C", "H", "C"],
 "positions": [[-2.404, 0.036, 0.444], [2.652, -2.501, -0.937], [-1.977, 2.491, -0.591], [3.14, -2.526, -1.904], [2.724, -3.026, 1.267], [0.627, 0.458, -0.851], [0.877, -1.589, -1.703], [-0.438, 0.679, -0.822], [1.03, -2.526, 2.478], [0.755, -1.92, 0.428], [-2.603, 0.917, 0.094], [-1.123, -0.277, 0.112], [-0.613, 2.131, -0.412], [-3.292, 4.004, -0.314], [3.336, -3.03, 0.079], [3.277, -3.467, 2.087], [-0.329, 2.273, 0.636], [1.461, -2.498, 1.487], [-1.641, 4.528, -0.715], [-0.833, 0.56, -1.835], [-2.237, 3.809, -0.149], [0.017, 2.777, -1.031], [-1.197, -1.895, 1.392], [1.382, -1.951, -0.821], [-2.007, 3.917, 0.914], [-0.583, -1.376, 0.666]]}

Bonds of each atom but hydrogen, with their lengths:
O1: H11 0.969, C12 1.360
C2: H4 1.083, N15 1.334, C24 1.389
O3: C13 1.422, C21 1.414
C5: N15 1.336, H16 1.083, C18 1.386
C8: H6 1.088, C12 1.502, C13 1.519, H20 1.094
C10: C18 1.398, C24 1.398, C26 1.464
C12: O1 1.360, C8 1.502, C26 1.344
C13: O3 1.422, C8 1.519, H17 1.095, H22 1.094
N15: C2 1.334, C5 1.336
C18: C5 1.386, H9 1.081, C10 1.398
C21: O3 1.414, H14 1.085, H19 1.092, H25 1.093
C24: C2 1.389, H7 1.079, C10 1.398
C26: C10 1.464, C12 1.344, H23 1.083

Double bond: C12=C26
Aromatic bonds: C2:N15, C2:C24, C5:N15, C5:C18, C10:C18, C10:C24

SMILES: COCC/C(O)=C\c1ccncc1

Atoms in the order of the SMILES: C21, O3, C13, C8, C12, O1, C26, C10, C18, C5, N15, C2, C24